Calculated vibrations of C[C@@]1(C#N)[C@@H](/C(Br)=C(/F)C(F)(F)F)N[C@@H]1S(N)(=O)=O, C8H8BrF4N3O2S (isolated molecules, harmonic):

Vibrational wavenumbers, cm⁻¹: 23, 50, 65, 73, 82, 94, 109, 126, 139, 181, 185, 197, 240, 245, 251, 266, 272, 290, 320, 337, 369, 390, 408, 416, 447, 505, 524, 548, 566, 573, 586, 604, 636, 663, 698, 701, 784, 821, 854, 912, 915, 949, 986, 1024, 1079, 1086, 1122, 1144, 1151, 1195, 1200, 1207, 1234, 1242, 1260, 1283, 1301, 1355, 1376, 1401, 1414, 1417, 1501, 1506, 1582, 1728, 2289, 3052, 3066, 3090, 3137, 3145, 3528, 3549, 3655
Zero-point energy: 109.7 kcal/mol
Entropy at 298.15 K (vibrations below 60 cm^-1 counted as 60): 597.5 J/(mol K)
Rotational constants (GHz): 0.397, 0.213, 0.157